Computed conformers (isolated molecules, atoms numbered as in the SMILES, hydrogens last, ±0.1 kcal/mol):

CN(c1cnc(CS[C@H]2C[C@@H]3CCCNC[C@H]3C2)s1)[C@H](O)P(C)C:

conformer	shape	ΔE (kcal/mol)
1	C1-N2-C3-C4 -158°; N5-C6-C7-S8 -137°; C6-C7-S8-C9 71°; C7-S8-C9-C10 -117°; C1-N2-C20-O21 -80°; hydrogen bond O21-H···N15 1.90 Å	0.00
2	C1-N2-C3-C4 -3°; N5-C6-C7-S8 104°; C6-C7-S8-C9 -61°; C7-S8-C9-C10 176°; C1-N2-C20-O21 -83°	3.21
3	C1-N2-C3-C4 -5°; N5-C6-C7-S8 -147°; C6-C7-S8-C9 78°; C7-S8-C9-C10 -77°; C1-N2-C20-O21 -132°	3.31
4	C1-N2-C3-C4 -2°; N5-C6-C7-S8 -42°; C6-C7-S8-C9 -76°; C7-S8-C9-C10 62°; C1-N2-C20-O21 -81°	4.90
5	C1-N2-C3-C4 -174°; N5-C6-C7-S8 -104°; C6-C7-S8-C9 61°; C7-S8-C9-C10 163°; C1-N2-C20-O21 35°	5.85

CN(c1cnc(CS[C@H]2C[C@@H]3CCCNC[C@@H]3C2)s1)[C@@H](O)P(C)C:

conformer	shape	ΔE (kcal/mol)
1	C1-N2-C3-C4 -4°; N5-C6-C7-S8 -124°; C6-C7-S8-C9 51°; C7-S8-C9-C10 60°; C1-N2-C20-O21 -57°	0.00
2	C1-N2-C3-C4 -4°; N5-C6-C7-S8 -146°; C6-C7-S8-C9 75°; C7-S8-C9-C10 -81°; C1-N2-C20-O21 -58°	1.34
3	C1-N2-C3-C4 177°; N5-C6-C7-S8 -117°; C6-C7-S8-C9 51°; C7-S8-C9-C10 63°; C1-N2-C20-O21 -68°	1.47
4	C1-N2-C3-C4 -8°; N5-C6-C7-S8 -137°; C6-C7-S8-C9 75°; C7-S8-C9-C10 177°; C1-N2-C20-O21 -37°	1.50
5	C1-N2-C3-C4 7°; N5-C6-C7-S8 -73°; C6-C7-S8-C9 -53°; C7-S8-C9-C10 176°; C1-N2-C20-O21 -64°	2.12

FC[C@H](Br)CCCl:

conformer	shape	ΔE (kcal/mol)
1	F1-C2-C3-Br4 -177°; C2-C3-C5-C6 -178°; C3-C5-C6-Cl7 62°	0.00
2	F1-C2-C3-Br4 -175°; C2-C3-C5-C6 -175°; C3-C5-C6-Cl7 178°	0.97
3	F1-C2-C3-Br4 -63°; C2-C3-C5-C6 -176°; C3-C5-C6-Cl7 63°	1.31
4	F1-C2-C3-Br4 73°; C2-C3-C5-C6 -53°; C3-C5-C6-Cl7 -58°	1.45
5	F1-C2-C3-Br4 179°; C2-C3-C5-C6 54°; C3-C5-C6-Cl7 176°	1.75